Computed tautomeric equilibria (isolated molecules, 298.15 K, ±0.3 to 0.7 kcal/mol)

tautomer A	tautomer B	ΔH (A to B) (kcal/mol)	ΔG (A to B) (kcal/mol)
CC(=O)C1C=N1	CC(=O)C1=CN1	33.5	32.6
CC(=O)C1C=N1	C=C(O)C1C=N1	12.0	12.4
CC(=O)C1C=N1	C=C(O)C1=CN1	42.2	42.1
CC(=O)C1C=N1	CC(O)=C1C=N1	24.3	24.1
CC(=O)CC1C=N1	C=C(O)CC1C=N1	11.2	12.0
CC(=O)CC1C=N1	CC(O)=CC1C=N1	7.1	7.7
CC(=O)OC1C=N1	C=C(O)OC1C=N1	24.0	24.9
COC(=O)C1C=N1	COC(O)=C1C=N1	43.2	42.5
COC(=O)C1C=N1	COC(=O)C1=CN1	35.5	34.8
CC#CC1CC(=O)OC1=O	CC#Cc1cc(O)oc1O	29.4	28.7
CC#CC1CC(=O)OC1=O	CC#CC1=C(O)OC(=O)C1	13.4	13.5
CC#CC1CC(=O)OC1=O	CC#CC1C=C(O)OC1=O	21.6	21.3
CC(=O)C1CC(=O)OC1=O	C=C(O)C1=C(O)OC(=O)C1	24.7	25.5
CC(=O)C1CC(=O)OC1=O	CC(=O)C1C=C(O)OC1=O	22.3	22.0
CC(=O)C1CC(=O)OC1=O	CC(=O)C1=C(O)OC(=O)C1	7.3	7.7
CC(=O)OC1CC(=O)OC1=O	CC(=O)OC1=C(O)OC(=O)C1	20.8	20.6
CC(=O)OC1CC(=O)OC1=O	C=C(O)OC1C=C(O)OC1=O	47.4	47.8
CC(=O)OC1CC(=O)OC1=O	C=C(O)OC1=C(O)OC(=O)C1	48.4	48.8
CC(=O)OC1CC(=O)OC1=O	CC(=O)OC1C=C(O)OC1=O	20.7	20.6
CC(C)C1CC(=O)OC1=O	CC(C)c1cc(O)oc1O	36.4	35.1
CC(C)C1CC(=O)OC1=O	CC(C)C1=C(O)OC(=O)C1	20.7	19.9
CC(C)C1CC(=O)OC1=O	CC(C)C1C=C(O)OC1=O	20.8	20.4
CC1CC(=O)OC1=O	CC1=C(O)OC(=O)C1	20.0	19.5
CC1CC(=O)OC1=O	CC1C=C(O)OC1=O	21.2	21.1
CC1CC(=O)OC1=O	Cc1cc(O)oc1O	35.7	34.8
CCC1CC(=O)OC1=O	CCc1cc(O)oc1O	36.3	35.3
CCC1CC(=O)OC1=O	CCC1C=C(O)OC1=O	21.0	21.0
CCC1CC(=O)OC1=O	CCC1=C(O)OC(=O)C1	20.5	19.9
COC1CC(=O)OC1=O	COc1cc(O)oc1O	38.3	36.4
COC1CC(=O)OC1=O	COC1C=C(O)OC1=O	21.2	21.1
COC1CC(=O)OC1=O	COC1=C(O)OC(=O)C1	22.8	22.4
COc1ccc(C2CC(=O)OC2=O)cc1	COc1ccc(C2C=C(O)OC2=O)cc1	20.5	20.2
COc1ccc(C2CC(=O)OC2=O)cc1	COc1ccc(-c2cc(O)oc2O)cc1	32.4	31.2
COc1ccc(C2CC(=O)OC2=O)cc1	COc1ccc(C2=C(O)OC(=O)C2)cc1	15.6	15.4